**Calculated conformers of CCCP(C)(C)=O (gas phase, atoms numbered as in the SMILES, hydrogens last, ±0.1 kcal/mol)**

conformer,shape,energy above the lowest (kcal/mol)
1,C1-C2-C3-P4 -176°; C2-C3-P4-C5 179°,0.00
2,C1-C2-C3-P4 180°; C2-C3-P4-C5 -55°,0.54
3,C1-C2-C3-P4 -74°; C2-C3-P4-C5 -71°,0.60
4,C1-C2-C3-P4 -93°; C2-C3-P4-C5 47°,2.20
5,C1-C2-C3-P4 -66°; C2-C3-P4-C5 78°,2.24